Acidities (calculated, gas phase, 298.15 K, ±3 kJ/mol)

**c1nc2cc(CC3CCSCS3)ncc2[nH]1**

| ion formed | atom | deprotonation enthalpy (kJ/mol) |
| --- | --- | --- |
| c1nc2cc(CC3CCSCS3)ncc2[n-]1 | N | 1371 |

**c1nc2ccc(NCC3CCCC4CCCCC4OC3)cc2o1**

| ion formed | atom | deprotonation enthalpy (kJ/mol) |
| --- | --- | --- |
| c1nc2ccc([N-]CC3CCCC4CCCCC4OC3)cc2o1 | N | 1480 |

**c1nc2cnncc2[nH]1**

| ion formed | atom | deprotonation enthalpy (kJ/mol) |
| --- | --- | --- |
| c1nc2cnncc2[n-]1 | N | 1365 |

**c1ncc(CNc2nsc3c2CCC3)nn1**

| ion formed | atom | deprotonation enthalpy (kJ/mol) |
| --- | --- | --- |
| c1ncc(C[N-]c2nsc3c2CCC3)nn1 | N | 1455 |

**c1ncc(COC2CCSC3CCNCC23)nn1**

| ion formed | atom | deprotonation enthalpy (kJ/mol) |
| --- | --- | --- |
| c1ncc(COC2CCSC3CC[N-]CC23)nn1 | N | 1582 |